## Bond lengths and angles of Cc1oc(C(C)(C)C)nc1S (computed, isolated molecules, atoms numbered as in the SMILES, hydrogens last)

bond: length (Å)
C1-C2: 1.478
C2:O3: 1.377
O3:C4: 1.356
C4-C5: 1.497
C5-C6: 1.532
C5-C7: 1.531
C5-C8: 1.524
C4:N9: 1.292
N9:C10: 1.392
C10-S11: 1.750
C10:C2: 1.353
C1-H12: 1.090
C1-H13: 1.089
C1-H14: 1.087
C6-H15: 1.089
C6-H16: 1.090
C6-H17: 1.090
C7-H18: 1.090
C7-H19: 1.090
C7-H20: 1.089
C8-H21: 1.090
C8-H22: 1.088
C8-H23: 1.088
S11-H24: 1.337

angle: value (degrees)
C1-C2-O3: 117.5
C1-C2-C10: 135.8
O3-C2-C10: 106.7
C2-O3-C4: 105.2
O3-C4-C5: 117.4
O3-C4-N9: 113.9
C5-C4-N9: 128.7
C4-C5-C6: 108.9
C4-C5-C7: 109.1
C4-C5-C8: 109.0
C6-C5-C7: 109.6
C6-C5-C8: 110.1
C7-C5-C8: 110.1
C4-N9-C10: 104.4